**Isomers (calculated, gas phase, 298.15 K)**

**C9H14O3 (±0.2 kcal/mol)**

isomer: relative enthalpy (kcal/mol)
COC(=O)[C@@H]1CCCC[C@H]1C=O: 0.0
COC(=O)[C@@H]1CCCC[C@@H]1C=O: 1.6

**C10H16ClFN2O2S (±0.3 kcal/mol)**

C=C[C@@]1(OCF)[C@@H](C(C)=O)C[C@](Cl)(NN)[C@H]1S: 0.0
C=C[C@@]1(OCF)[C@H](C(C)=O)C[C@@](Cl)(NN)[C@H]1S: 0.1
C=C[C@@]1(OCF)[C@@H](C(C)=O)C[C@@](Cl)(NN)[C@@H]1S: 1.0
C=C[C@@]1(OCF)[C@@H](C(C)=O)C[C@](Cl)(NN)[C@@H]1S: 2.5

**C7H10N2O (±0.2 kcal/mol)**

CC(=O)N[C@@H]1C[C@@H]1CC#N: 0.0
CC(=O)N[C@@H]1C[C@H]1CC#N: 0.2

**C6H7ClN2O3 (±0.2 kcal/mol)**

NC(=O)[C@@H]1C(=O)NC(=O)[C@H]1CCl: 0.0
NC(=O)[C@@H]1C(=O)NC(=O)[C@@H]1CCl: 2.0

**C6H11NOS2 (±0.5 kcal/mol)**

C=C(C)CSSCC(N)=O: 0.0
C=CCSSCNC(C)=O: 7.9

**C11H18O2S (±0.2 kcal/mol)**

C1CCC[C@@H]2S[C@@H]3OCO[C@@H]3[C@@H]2CC1: 0.0
C1CCC[C@@H]2S[C@H]3OCO[C@@H]3[C@@H]2CC1: 16.7
C1CCC[C@@H]2S[C@@H]3OCO[C@H]3[C@@H]2CC1: 17.1
C1CCC[C@@H]2S[C@@H]3OCO[C@H]3[C@H]2CC1: 18.2

**C5H10O3S (±0.19 kcal/mol)**

COC/C(O)=C/[S@@](C)=O: 0.0
COC/C(O)=C\[S@@](C)=O: 6.5

**C15H15F (±0.3 kcal/mol)**

Fc1ccc(/C=C/C=C/C=C/C2CC2)cc1: 0.0
Fc1ccc(/C=C/C=C\C=C\C2CC2)cc1: 1.4
Fc1ccc(/C=C/C=C/C=C\C2CC2)cc1: 1.5
Fc1ccc(/C=C/C=C\C=C/C2CC2)cc1: 2.3